Effects of one substituent, calculated (gas phase, 298.15 K, machine-learned potential, ±0.03 eV)

**Bond dissociation enthalpy**

substituent,molecule,product,bond dissociation enthalpy (eV)
dimethylamino,CSc1cccc(OCN(C)C)c1,CSc1[c]c(OCN(C)C)ccc1 + [H],4.806
mercapto,CSc1cccc(OCS)c1,CSc1[c]c(OCS)ccc1 + [H],4.834
formyl,CSc1cccc(OCC=O)c1,CSc1[c]c(OCC=O)ccc1 + [H],4.835
methoxycarbonyl,COC(=O)COc1cccc(SC)c1,COC(=O)COc1[c]c(SC)ccc1 + [H],4.840
carboxy,CSc1cccc(OCC(=O)O)c1,CSc1[c]c(OCC(=O)O)ccc1 + [H],4.841
chloro,CSc1cccc(OCCl)c1,CSc1[c]c(OCCl)ccc1 + [H],4.860
H,COc1cccc(SC)c1,COc1[c]c(SC)ccc1 + [H],4.870
methylsulfonyl,CSc1cccc(OCS(C)(=O)=O)c1,CSc1[c]c(OCS(C)(=O)=O)ccc1 + [H],4.871
methoxy,COCOc1cccc(SC)c1,COCOc1[c]c(SC)ccc1 + [H],4.875
hydroxymethyl,CSc1cccc(OCCO)c1,CSc1[c]c(OCCO)ccc1 + [H],4.918
acetoxy,CSc1cccc(OCOC(C)=O)c1,CSc1[c]c(OCOC(C)=O)ccc1 + [H],4.936
vinyl,C=CCOc1cccc(SC)c1,C=CCOc1[c]c(SC)ccc1 + [H],4.953

**Condensation of the acid with methylamine with CN**

substituent,molecule,product,reaction enthalpy (eV)
propynyl,CC#CN(CC#N)C(=O)O,CC#CN(CC#N)C(=O)NC + O,-0.416
methoxycarbonyl,COC(=O)N(CC#N)C(=O)O,CNC(=O)N(CC#N)C(=O)OC + O,-0.404
2-thienyl,N#CCN(C(=O)O)c1cccs1,CNC(=O)N(CC#N)c1cccs1 + O,-0.355
phenyl,N#CCN(C(=O)O)c1ccccc1,CNC(=O)N(CC#N)c1ccccc1 + O,-0.316
4-chlorophenyl,N#CCN(C(=O)O)c1ccc(Cl)cc1,CNC(=O)N(CC#N)c1ccc(Cl)cc1 + O,-0.313
propargyl,C#CCN(CC#N)C(=O)O,C#CCN(CC#N)C(=O)NC + O,-0.211
H,N#CCNC(=O)O,CNC(=O)NCC#N + O,-0.207
cyanomethyl,N#CCN(CC#N)C(=O)O,CNC(=O)N(CC#N)CC#N + O,-0.202
trimethylsilyl,C[Si](C)(C)N(CC#N)C(=O)O,CNC(=O)N(CC#N)[Si](C)(C)C + O,-0.194
dihydroxyboryl,N#CCN(B(O)O)C(=O)O,CNC(=O)N(CC#N)B(O)O + O,-0.109